A distorted molecule: calculated positions (Å) and forces (kJ/mol/Å, ±0.9); atoms in the order of the SMILES, hydrogens last

NC[C@H](Br)CCc1ccco1

Energy above the relaxed shape: 46.4 kJ/mol

atom x y z Fx Fy Fz
N1 0.847 -3.054 1.633 -116.3 190.6 107.7
C2 1.467 -1.845 1.072 -114.8 8.3 15.6
C3 0.448 -0.704 0.914 121.9 112.4 -0.6
Br4 -0.102 -0.080 2.734 6.8 -17.4 -38.4
C5 -0.742 -1.037 0.069 -68.8 -21.6 71.4
C6 -1.663 0.120 -0.256 18.4 152.6 17.0
C7 -0.894 1.287 -0.927 -245.9 -175.2 329.9
C8 -0.633 2.516 -0.438 169.8 5.2 -318.5
C9 0.159 3.114 -1.517 -32.2 -43.3 9.8
C10 0.237 2.163 -2.501 62.7 203.0 63.9
O11 -0.397 1.056 -2.115 19.8 -100.9 -143.0
H12 1.482 -3.805 1.682 84.2 -80.0 13.2
H13 0.539 -2.808 2.603 39.3 -56.5 -111.0
H14 2.298 -1.436 1.624 43.5 -5.9 30.5
H15 1.785 -2.079 0.074 33.3 -11.8 -57.6
H16 1.002 0.208 0.500 -76.0 -117.4 56.2
H17 -1.297 -1.860 0.525 2.6 10.0 0.1
H18 -0.343 -1.413 -0.833 50.4 -54.7 -117.5
H19 -2.502 -0.181 -0.902 33.9 -6.8 20.4
H20 -2.090 0.498 0.706 23.5 -9.9 -82.2
H21 -0.879 2.973 0.447 -61.4 55.1 175.2
H22 0.593 4.101 -1.537 -5.0 -8.4 -7.9
H23 0.692 2.204 -3.462 10.7 -27.4 -34.2

Bond to hydrogen, length, relaxed length, force on H away from its neighbour:
N1–H12 0.985 1.009 116.0
N1–H13 1.047 1.012 -127.7
C2–H14 1.078 1.094 46.9
C2–H15 1.073 1.093 66.0
C3–H16 1.145 1.089 -150.7
C5–H17 1.092 1.088 -8.8
C5–H18 1.056 1.094 138.9
C6–H19 1.101 1.091 -35.9
C6–H20 1.118 1.089 -83.0
C8–H21 1.026 1.075 190.4
C9–H22 1.078 1.074 -9.6
C10–H23 1.064 1.074 34.4